A relaxed molecule: computed positions (bohr); atoms in the order of the SMILES, hydrogens last

**CC(=O)C[C@](O)(C#N)Cc1ccc([N+](=O)[O-])cc1**

30
CC(=O)C[C@](O)(C#N)Cc1ccc([N+](=O)[O-])cc1
C -4.613 -0.855 6.071
C -4.620 0.237 3.457
O -6.046 1.926 2.843
C -2.714 -0.850 1.614
C -3.373 -0.359 -1.160
O -3.599 2.238 -1.663
C -5.779 -1.687 -1.750
N -7.612 -2.791 -2.195
C -1.347 -1.419 -2.955
C 1.270 -0.464 -2.398
C 1.962 2.015 -2.980
C 4.371 2.895 -2.437
C 6.078 1.262 -1.304
N 8.635 2.176 -0.726
O 10.103 0.692 0.262
O 9.134 4.365 -1.266
C 5.463 -1.212 -0.709
C 3.042 -2.056 -1.268
H -5.322 -2.789 5.988
H -2.690 -0.938 6.805
H -5.805 0.266 7.309
H -0.894 0.040 2.015
H -2.491 -2.873 1.958
H -4.770 2.894 -0.417
H -1.919 -0.890 -4.863
H -1.385 -3.474 -2.837
H 0.597 3.258 -3.848
H 4.939 4.803 -2.873
H 6.854 -2.422 0.157
H 2.531 -3.988 -0.829

Bonds of each atom but hydrogen, with their lengths:
C1: C2 2.833, H19 2.062, H20 2.060, H21 2.052
C2: C1 2.833, O3 2.294, C4 2.865
O3: C2 2.294
C4: C2 2.865, C5 2.893, H22 2.065, H23 2.064
C5: C4 2.893, O6 2.655, C7 2.811, C9 2.907
O6: C5 2.655, H24 1.831
C7: C5 2.811, N8 2.186
N8: C7 2.186
C9: C5 2.907, C10 2.841, H25 2.061, H26 2.059
C10: C9 2.841, C11 2.639, C18 2.637
C11: C10 2.639, C12 2.622, H27 2.040
C12: C11 2.622, C13 2.620, H28 2.038
C13: C12 2.620, N14 2.776, C17 2.618
N14: C13 2.776, O15 2.309, O16 2.309
O15: N14 2.309
O16: N14 2.309
C17: C13 2.618, C18 2.624, H29 2.037
C18: C10 2.637, C17 2.624, H30 2.046

Double bonds: C2=O3, N14=O15
Triple bond: C7#N8
Aromatic bonds: C10:C11, C10:C18, C11:C12, C12:C13, C13:C17, C17:C18

Angles: C1–C2–O3 122°, C1–C2–C4 116°, O3–C2–C4 121°, C2–C4–C5 114°, C4–C5–O6 112°, C4–C5–C7 108°, C4–C5–C9 112°, O6–C5–C7 110°, O6–C5–C9 107°, C7–C5–C9 107°, C5–C7–N8 178°, C5–C9–C10 113°, C9–C10–C11 121°, C9–C10–C18 120°, C11–C10–C18 119°, C10–C11–C12 121°, C11–C12–C13 119°, C12–C13–N14 119°, C12–C13–C17 122°, N14–C13–C17 119°, C13–N14–O15 118°, C13–N14–O16 118°, O15–N14–O16 125°, C13–C17–C18 118°, C10–C18–C17 121°